Distorted molecules, calculated positions (Å) and forces (kcal/mol/Å, ±0.2). Atoms in the order of the SMILES, hydrogens last

## C[S@@](=O)C/C=C\C(F)F

Energy above the relaxed shape: 97.7 kcal/mol

C1: at (-1.864, -1.340, 0.901); force (35.7, -47.2, 105.2)
S2: at (-1.401, -0.822, -0.649); force (-2.3, 34.4, -95.5)
O3: at (-1.598, 0.704, -0.925); force (11.9, -67.2, 33.3)
C4: at (0.466, -1.173, -0.726); force (-64.7, 290.5, 28.5)
C5: at (0.986, -0.311, 0.642); force (-114.1, 108.0, -313.0)
C6: at (1.086, 1.002, 0.542); force (37.0, -26.3, -11.6)
C7: at (1.092, 1.881, -0.618); force (-110.9, 10.5, -80.4)
F8: at (0.527, 3.113, -0.169); force (31.7, -30.1, -17.0)
F9: at (2.261, 2.116, -1.278); force (-3.7, -0.6, 31.4)
H10: at (-2.924, -1.424, 1.062); force (-10.6, 5.7, -12.2)
H11: at (-1.458, -0.749, 1.768); force (-7.3, -2.0, -21.4)
H12: at (-1.444, -2.431, 1.166); force (-16.9, 49.9, -27.2)
H13: at (0.641, -2.075, -0.714); force (39.7, -213.3, 5.4)
H14: at (0.629, -0.666, -1.773); force (5.6, -22.2, 52.3)
H15: at (1.306, -0.861, 1.261); force (94.8, -160.9, 209.7)
H16: at (1.729, 1.315, 1.257); force (30.1, 42.9, 66.0)
H17: at (0.313, 1.472, -1.450); force (43.9, 27.8, 46.5)

## C[C@@H]1CC[C@@H](B(O)O)C1

Energy above the relaxed shape: 26.0 kcal/mol

C1: at (-0.110, -1.866, -1.772); force (25.7, -89.0, -75.9)
C2: at (-0.362, -0.503, -1.385); force (12.0, 51.9, 49.9)
C3: at (0.957, 0.426, -1.282); force (-39.4, -25.1, -71.0)
C4: at (0.879, 1.231, -0.092); force (-78.6, 34.2, 56.2)
C5: at (0.187, 0.246, 0.951); force (28.7, 13.2, -1.1)
B6: at (-0.276, 0.916, 2.337); force (-65.7, -100.9, -33.3)
O7: at (0.168, 1.990, 2.867); force (68.9, 88.8, 11.0)
O8: at (-1.279, 0.328, 3.109); force (-7.2, -24.9, -21.0)
C9: at (-0.833, -0.488, 0.077); force (-43.7, 40.7, 17.3)
H10: at (0.325, -1.865, -2.852); force (-12.4, -4.0, 36.2)
H11: at (0.681, -2.424, -1.160); force (-29.2, 18.5, -12.1)
H12: at (-1.066, -2.528, -1.896); force (37.9, 28.0, 14.3)
H13: at (-1.136, -0.080, -2.035); force (8.6, 4.4, 2.8)
H14: at (1.787, -0.208, -1.240); force (30.9, -27.0, 0.4)
H15: at (1.016, 0.971, -2.218); force (6.1, 6.9, -2.2)
H16: at (0.130, 2.092, -0.238); force (22.3, -23.1, 2.6)
H17: at (1.761, 1.687, 0.302); force (20.8, 1.0, -0.7)
H18: at (0.951, -0.488, 1.231); force (5.8, -0.8, 0.6)
H19: at (0.905, 2.342, 2.323); force (-19.0, -1.4, 17.9)
H20: at (-1.693, -0.472, 2.706); force (17.2, 28.2, 11.0)
H21: at (-1.754, 0.140, 0.160); force (6.8, -12.3, -5.3)
H22: at (-1.121, -1.465, 0.441); force (3.5, -7.4, 2.3)

## COC(=O)/C=C\CBr

Energy above the relaxed shape: 4.9 kcal/mol

C1: at (0.752, 2.665, 0.961); force (-25.9, 7.1, 23.2)
O2: at (1.191, 1.472, 0.362); force (-4.1, -36.2, -12.7)
C3: at (0.225, 0.469, 0.252); force (45.8, 48.0, 6.2)
O4: at (-0.885, 0.660, 0.621); force (-35.6, -1.6, 9.6)
C5: at (0.808, -0.717, -0.342); force (56.9, 17.8, -10.7)
C6: at (0.138, -1.793, -0.671); force (-19.4, -24.5, -6.8)
C7: at (-1.306, -2.026, -0.482); force (-2.2, -3.4, -20.6)
Br8: at (-2.117, -2.284, -2.292); force (5.4, 0.3, 11.8)
H9: at (-0.068, 3.118, 0.372); force (8.6, -5.1, 9.7)
H10: at (0.393, 2.452, 2.009); force (5.8, 8.1, -25.0)
H11: at (1.597, 3.345, 1.000); force (1.3, -3.0, -1.7)
H12: at (1.901, -0.674, -0.599); force (-30.1, 2.2, 11.4)
H13: at (0.683, -2.593, -1.131); force (3.5, -8.3, -4.5)
H14: at (-1.479, -2.954, 0.033); force (-5.5, -5.6, 3.7)
H15: at (-1.831, -1.192, -0.066); force (-4.3, 4.3, 6.4)

## C=C(N)/C=C/Br

Energy above the relaxed shape: 2.2 kcal/mol

C1: at (-1.587, -0.035, -0.989); force (2.2, 1.2, -15.9)
C2: at (-0.352, 0.086, -0.478); force (-12.9, -0.8, 16.5)
N3: at (0.663, 0.822, -1.070); force (-13.4, 15.1, -28.7)
C4: at (-0.079, -0.438, 0.853); force (45.2, 6.9, 14.4)
C5: at (1.088, -0.179, 1.518); force (-56.9, -20.9, -7.7)
Br6: at (1.418, -0.906, 3.209); force (1.7, -1.8, 3.8)
H7: at (-2.369, -0.523, -0.448); force (-4.0, -3.4, 6.1)
H8: at (-1.824, 0.324, -1.986); force (1.0, 0.8, 3.8)
H9: at (1.546, 0.364, -1.059); force (14.5, -7.3, 0.8)
H10: at (0.409, 1.072, -2.033); force (7.9, -2.2, 16.2)
H11: at (-0.796, -1.096, 1.300); force (-6.8, -4.6, 1.8)
H12: at (1.806, 0.515, 1.208); force (21.4, 16.9, -11.0)